Conformers of CC(=O)CCCO (calculated, gas phase, atoms numbered as in the SMILES, hydrogens last, machine-learned potential, ±0.004 eV)

conformer	shape	energy above the lowest (eV)
1	C1-C2-C4-C5 -170°; C2-C4-C5-C6 81°; C4-C5-C6-O7 -51°; C5-C6-O7-H17 -42°; hydrogen bond O7-H···O3 2.18 Å	0.000
2	C1-C2-C4-C5 -94°; C2-C4-C5-C6 -51°; C4-C5-C6-O7 -49°; C5-C6-O7-H17 78°; hydrogen bond O7-H···O3 2.13 Å	0.020
3	C1-C2-C4-C5 -170°; C2-C4-C5-C6 70°; C4-C5-C6-O7 60°; C5-C6-O7-H17 -179°	0.035
4	C1-C2-C4-C5 89°; C2-C4-C5-C6 70°; C4-C5-C6-O7 -72°; C5-C6-O7-H17 72°; hydrogen bond O7-H···O3 2.07 Å	0.055
5	C1-C2-C4-C5 179°; C2-C4-C5-C6 -177°; C4-C5-C6-O7 60°; C5-C6-O7-H17 68°	0.065

17
CC(=O)CCCO conformer 1, 0.000 eV
C -2.1518 -0.2244 -1.2678
C -0.9049 -0.6405 -0.5357
O -0.2500 -1.5990 -0.8894
C -0.5277 0.2027 0.6640
C 0.8512 -0.0968 1.2302
C 1.9644 0.5874 0.4538
O 1.8894 0.3620 -0.9430
H -2.9545 0.0094 -0.5694
H -1.9322 0.6864 -1.8268
H -2.4613 -1.0034 -1.9570
H -1.3042 0.0244 1.4138
H -0.6213 1.2549 0.3821
H 1.0081 -1.1766 1.2302
H 0.9061 0.2370 2.2674
H 1.8943 1.6684 0.5811
H 2.9346 0.2700 0.8468
H 1.6597 -0.5619 -1.0804

17
CC(=O)CCCO conformer 2, 0.020 eV
C -1.9430 -0.9208 0.8528
C -0.8016 0.0559 0.8937
O -0.1017 0.1787 1.8813
C -0.5160 0.8540 -0.3551
C 0.5606 0.1730 -1.2147
C 1.8171 -0.1791 -0.4252
O 2.2967 0.9051 0.3444
H -2.8812 -0.3756 0.7442
H -1.9645 -1.5166 1.7594
H -1.8467 -1.5657 -0.0216
H -1.4249 0.9851 -0.9418
H -0.1527 1.8331 -0.0478
H 0.1658 -0.7382 -1.6713
H 0.8182 0.8552 -2.0248
H 2.6133 -0.4540 -1.1150
H 1.6270 -1.0441 0.2163
H 1.7336 0.9541 1.1254

17
CC(=O)CCCO conformer 3, 0.035 eV
C -1.4401 2.1208 0.2292
C -0.1738 1.3235 0.0524
O 0.8666 1.6565 0.5784
C -0.2773 0.0926 -0.8208
C 0.9491 -0.8027 -0.7715
C 1.1005 -1.5131 0.5560
O -0.0589 -2.3218 0.7496
H -2.1566 1.5306 0.8016
H -1.2280 3.0465 0.7544
H -1.8976 2.3314 -0.7372
H -0.4563 0.4478 -1.8399
H -1.1722 -0.4637 -0.5361
H 1.8455 -0.2094 -0.9501
H 0.8779 -1.5531 -1.5594
H 1.2004 -0.7842 1.3620
H 1.9992 -2.1343 0.5380
H 0.0216 -2.7673 1.5933

17
CC(=O)CCCO conformer 4, 0.055 eV
C -1.9512 1.2219 -0.2493
C -1.0017 0.1826 -0.7764
O -1.3916 -0.9014 -1.1638
C 0.4672 0.5421 -0.7919
C 1.1811 0.1793 0.5176
C 1.3408 -1.3163 0.7502
O 0.1293 -1.9744 1.0649
H -1.5968 1.6016 0.7092
H -1.9763 2.0663 -0.9395
H -2.9468 0.8036 -0.1440
H 0.5668 1.6141 -0.9676
H 0.9338 0.0090 -1.6208
H 0.6576 0.6149 1.3713
H 2.1769 0.6262 0.4905
H 1.8190 -1.7740 -0.1221
H 1.9959 -1.4756 1.6053
H -0.4040 -2.0201 0.2664